## Computed effects of one substituent (isolated molecules, 298.15 K, ±0.5 kcal/mol)

### Bond dissociation enthalpy

| substituent | molecule | product | bond dissociation enthalpy (kcal/mol) |
| --- | --- | --- | --- |
| vinyl | C#CC(C)CC=C | C#CC(C)[CH]C=C + [H] | 86.7 |
| ethynyl | C#CCC(C)C#C | C#C[CH]C(C)C#C + [H] | 90.5 |
| formyl | C#CC(C)CC=O | C#CC(C)[CH]C=O + [H] | 91.9 |
| acetyl | C#CC(C)CC(C)=O | C#CC(C)[CH]C(C)=O + [H] | 93.1 |
| methylthio | C#CC(C)CSC | C#CC(C)[CH]SC + [H] | 94.0 |
| acetamido | C#CC(C)CNC(C)=O | C#CC(C)[CH]NC(C)=O + [H] | 94.3 |
| cyano | C#CC(C)CC#N | C#CC(C)[CH]C#N + [H] | 94.5 |
| carboxy | C#CC(C)CC(=O)O | C#CC(C)[CH]C(=O)O + [H] | 95.4 |
| methoxycarbonyl | C#CC(C)CC(=O)OC | C#CC(C)[CH]C(=O)OC + [H] | 95.4 |
| hydroxy | C#CC(C)CO | C#CC(C)[CH]O + [H] | 95.9 |
| methoxy | C#CC(C)COC | C#CC(C)[CH]OC + [H] | 96.2 |
| cyclopropyl | C#CC(C)CC1CC1 | C#CC(C)[CH]C1CC1 + [H] | 98.5 |
| tert-butyl | C#CC(C)CC(C)(C)C | C#CC(C)[CH]C(C)(C)C + [H] | 99.2 |
| acetoxy | C#CC(C)COC(C)=O | C#CC(C)[CH]OC(C)=O + [H] | 99.3 |
| methyl | C#CC(C)CC | C#CC(C)[CH]C + [H] | 100.0 |
| aminomethyl | C#CC(C)CCN | C#CC(C)[CH]CN + [H] | 100.4 |
| hydroxymethyl | C#CC(C)CCO | C#CC(C)[CH]CO + [H] | 100.6 |
| fluoro | C#CC(C)CF | C#CC(C)[CH]F + [H] | 100.9 |
| methylsulfonyl | C#CC(C)CS(C)(=O)=O | C#CC(C)[CH]S(C)(=O)=O + [H] | 101.5 |
| H | C#CC(C)C | C#CC([CH2])C + [H] | 102.7 |

| substituent | molecule | product | bond dissociation enthalpy (kcal/mol) |
| --- | --- | --- | --- |
| phenyl | Oc1ccc(-c2ccccc2)nc1 | Oc1[c]cc(-c2ccccc2)nc1 + [H] | 112.6 |
| ethyl | CCc1ccc(O)cn1 | CCc1c[c]c(O)cn1 + [H] | 112.8 |
| benzyl | Oc1ccc(Cc2ccccc2)nc1 | Oc1[c]cc(Cc2ccccc2)nc1 + [H] | 112.9 |
| carbamoyl | NC(=O)c1ccc(O)cn1 | NC(=O)c1c[c]c(O)cn1 + [H] | 113.0 |
| bromo | Oc1ccc(Br)nc1 | Oc1[c]cc(Br)nc1 + [H] | 113.0 |
| vinyl | C=Cc1ccc(O)cn1 | C=Cc1c[c]c(O)cn1 + [H] | 113.0 |
| H | Oc1cccnc1 | Oc1[c]ccnc1 + [H] | 113.1 |
| acetamido | CC(=O)Nc1ccc(O)cn1 | CC(=O)Nc1c[c]c(O)cn1 + [H] | 113.1 |
| methylthio | CSc1ccc(O)cn1 | CSc1c[c]c(O)cn1 + [H] | 113.1 |
| formyl | O=Cc1ccc(O)cn1 | O=Cc1c[c]c(O)cn1 + [H] | 113.2 |
| amino | Nc1ccc(O)cn1 | Nc1c[c]c(O)cn1 + [H] | 113.2 |
| mercapto | Oc1ccc(S)nc1 | Oc1[c]cc(S)nc1 + [H] | 113.3 |
| methoxycarbonyl | COC(=O)c1ccc(O)cn1 | COC(=O)c1c[c]c(O)cn1 + [H] | 113.3 |
| methylsulfonyl | CS(=O)(=O)c1ccc(O)cn1 | CS(=O)(=O)c1c[c]c(O)cn1 + [H] | 113.4 |
| methoxy | COc1ccc(O)cn1 | COc1c[c]c(O)cn1 + [H] | 113.4 |
| ethynyl | C#Cc1ccc(O)cn1 | C#Cc1c[c]c(O)cn1 + [H] | 113.4 |
| carboxy | O=C(O)c1ccc(O)cn1 | O=C(O)c1c[c]c(O)cn1 + [H] | 113.4 |
| cyano | N#Cc1ccc(O)cn1 | N#Cc1c[c]c(O)cn1 + [H] | 114.0 |
| fluoro | Oc1ccc(F)nc1 | Oc1[c]cc(F)nc1 + [H] | 114.0 |
| nitro | O=[N+]([O-])c1ccc(O)cn1 | O=[N+]([O-])c1c[c]c(O)cn1 + [H] | 114.1 |

### Proton affinity

| substituent | molecule | product | proton affinity (kcal/mol) |
| --- | --- | --- | --- |
| nitro | CC(=O)c1cccc([N+](=O)[O-])n1 | CC(=O)c1cccc([N+](=O)[O-])[nH+]1 | 207.8 |
| cyano | CC(=O)c1cccc(C#N)n1 | CC(=O)c1cccc(C#N)[nH+]1 | 208.7 |
| trifluoromethyl | CC(=O)c1cccc(C(F)(F)F)n1 | CC(=O)c1cccc(C(F)(F)F)[nH+]1 | 211.8 |
| fluoro | CC(=O)c1cccc(F)n1 | CC(=O)c1cccc(F)[nH+]1 | 212.1 |
| methylsulfonyl | CC(=O)c1cccc(S(C)(=O)=O)n1 | CC(=O)c1cccc(S(C)(=O)=O)[nH+]1 | 214.0 |
| chloro | CC(=O)c1cccc(Cl)n1 | CC(=O)c1cccc(Cl)[nH+]1 | 216.0 |
| bromo | CC(=O)c1cccc(Br)n1 | CC(=O)c1cccc(Br)[nH+]1 | 216.9 |
| carbamoyl | CC(=O)c1cccc(C(N)=O)n1 | CC(=O)c1cccc(C(N)=O)[nH+]1 | 218.2 |
| hydroxy | CC(=O)c1cccc(O)n1 | CC(=O)c1cccc(O)[nH+]1 | 218.8 |
| mercapto | CC(=O)c1cccc(S)n1 | CC(=O)c1cccc(S)[nH+]1 | 220.8 |
| H | CC(=O)c1ccccn1 | CC(=O)c1cccc[nH+]1 | 222.0 |
| acetoxy | CC(=O)Oc1cccc(C(C)=O)n1 | CC(=O)Oc1cccc(C(C)=O)[nH+]1 | 224.1 |
| methylthio | CSc1cccc(C(C)=O)n1 | CSc1cccc(C(C)=O)[nH+]1 | 225.1 |
| ethyl | CCc1cccc(C(C)=O)n1 | CCc1cccc(C(C)=O)[nH+]1 | 227.3 |
| cyclopropyl | CC(=O)c1cccc(C2CC2)n1 | CC(=O)c1cccc(C2CC2)[nH+]1 | 227.5 |
| amino | CC(=O)c1cccc(N)n1 | CC(=O)c1cccc(N)[nH+]1 | 228.2 |
| phenyl | CC(=O)c1cccc(-c2ccccc2)n1 | CC(=O)c1cccc(-c2ccccc2)[nH+]1 | 228.7 |
| benzyl | CC(=O)c1cccc(Cc2ccccc2)n1 | CC(=O)c1cccc(Cc2ccccc2)[nH+]1 | 231.0 |
| aminomethyl | CC(=O)c1cccc(CN)n1 | CC(=O)c1cccc(CN)[nH+]1 | 232.4 |
| dimethylamino | CC(=O)c1cccc(N(C)C)n1 | CC(=O)c1cccc(N(C)C)[nH+]1 | 234.6 |